## Isomers of C5H8F2O, computed (gas phase, 298.15 K, ±0.18 kcal/mol)

isomer: enthalpy above the lowest of these (kcal/mol)
- CC[C@H]1O[C@H]1C(F)F: 1.4
- CC[C@H]1O[C@@H]1C(F)F: 0.0